**Vibrations (computed, isolated molecules, harmonic)**

**C=CC[C@H]1O[C@H]1OC(F)(F)F, C6H7F3O2**

Vibrational wavenumbers, cm⁻¹: 23, 38, 77, 89, 148, 184, 255, 347, 397, 435, 447, 514, 539, 614, 644, 680, 704, 823, 861, 890, 945, 947, 974, 1026, 1055, 1085, 1134, 1176, 1183, 1216, 1258, 1269, 1297, 1313, 1319, 1335, 1404, 1460, 1491, 1511, 1695, 3060, 3114, 3144, 3146, 3158, 3182, 3240
Zero-point energy: 81.3 kcal/mol
Entropy at 298.15 K (vibrations below 60 cm^-1 counted as 60): 431.0 J/(mol K)
Rotational constants (GHz): 2.199, 0.574, 0.514

**C=CC[C@H]1O[C@@H]1S, C5H8OS**

Vibrational wavenumbers, cm⁻¹: 58, 78, 139, 216, 260, 329, 370, 419, 481, 633, 769, 823, 863, 916, 942, 952, 995, 1020, 1056, 1095, 1150, 1179, 1239, 1276, 1306, 1325, 1333, 1460, 1485, 1489, 1696, 2703, 3036, 3094, 3120, 3143, 3152, 3155, 3240
Zero-point energy: 74.3 kcal/mol
Entropy at 298.15 K (vibrations below 60 cm^-1 counted as 60): 375.0 J/(mol K)
Rotational constants (GHz): 4.173, 1.111, 0.950

**C=CC[C@H]1O[C@H]1[N+](=O)[O-], C5H7NO3**

Vibrational wavenumbers, cm⁻¹: 43, 55, 80, 184, 204, 294, 372, 436, 469, 507, 636, 693, 773, 841, 852, 913, 949, 959, 985, 1023, 1086, 1115, 1156, 1175, 1258, 1277, 1314, 1332, 1361, 1404, 1462, 1478, 1499, 1625, 1696, 3062, 3115, 3144, 3146, 3154, 3206, 3242
Zero-point energy: 76.6 kcal/mol
Entropy at 298.15 K (vibrations below 60 cm^-1 counted as 60): 392.3 J/(mol K)
Rotational constants (GHz): 2.652, 1.136, 0.953

**C=CC[C@H]1O[C@H]1c1ccc(C(F)(F)F)cc1, C12H11F3O**

Vibrational wavenumbers, cm⁻¹: 5, 29, 44, 61, 83, 123, 141, 194, 235, 248, 295, 358, 392, 410, 412, 444, 477, 488, 545, 585, 607, 630, 642, 672, 744, 774, 812, 831, 855, 873, 900, 940, 943, 969, 980, 1001, 1024, 1037, 1054, 1072, 1090, 1125, 1150, 1173, 1177, 1200, 1206, 1228, 1258, 1283, 1310, 1327, 1338, 1338, 1359, 1398, 1440, 1459, 1480, 1490, 1562, 1629, 1670, 1696, 3052, 3100, 3122, 3132, 3142, 3149, 3178, 3204, 3206, 3219, 3238
Zero-point energy: 128.7 kcal/mol
Entropy at 298.15 K (vibrations below 60 cm^-1 counted as 60): 508.3 J/(mol K)
Rotational constants (GHz): 1.023, 0.249, 0.228

**C=CC[C@H]1O[C@@H]1c1ccc(Cl)cc1, C11H11ClO**

Vibrational wavenumbers, cm⁻¹: 34, 43, 80, 91, 103, 177, 201, 256, 306, 349, 384, 412, 416, 478, 496, 548, 638, 666, 696, 730, 793, 838, 847, 853, 919, 926, 940, 962, 970, 988, 1026, 1034, 1059, 1109, 1119, 1120, 1138, 1174, 1192, 1229, 1260, 1271, 1308, 1310, 1323, 1328, 1380, 1431, 1457, 1473, 1493, 1535, 1623, 1650, 1695, 3034, 3085, 3118, 3126, 3143, 3162, 3178, 3196, 3213, 3214, 3237
Zero-point energy: 119.5 kcal/mol
Entropy at 298.15 K (vibrations below 60 cm^-1 counted as 60): 463.5 J/(mol K)
Rotational constants (GHz): 2.564, 0.238, 0.231